**Proton affinities (computed, gas phase, 298.15 K, machine-learned potential, ±0.5 kcal/mol)**

C#Cc1cc([N+](=O)[O-])on1

ion formed	atom	proton affinity (kcal/mol)
C#Cc1cc([N+](=O)[O-])o[nH+]1	N	189.0

N#CCOCO

ion formed	atom	proton affinity (kcal/mol)
[NH+]#CCOCO	N	187.6
N#CCOC[OH2+]	O	181.3
N#CC[OH+]CO	O	175.2

COc1ccc(CC(CO)CCl)cc1

ion formed	atom	proton affinity (kcal/mol)
COc1ccc(CC(C[OH2+])CCl)cc1	O	198.7
C[OH+]c1ccc(CC(CO)CCl)cc1	O	189.2

OC(=CCl)Cc1ccccc1

ion formed	atom	proton affinity (kcal/mol)
[OH2+]C(=CCl)Cc1ccccc1	O	183.0

NC(=O)C1CC(=O)N(F)C1

ion formed	atom	proton affinity (kcal/mol)
NC(=O)C1CC(=[OH+])N(F)C1	O	206.0
NC(=[OH+])C1CC(=O)N(F)C1	O	204.3

C1CNC2SC2C1

ion formed	atom	proton affinity (kcal/mol)
C1C[NH2+]C2SC2C1	N	218.0

CC(=O)OC1CCCC1C(C)C

ion formed	atom	proton affinity (kcal/mol)
CC(=[OH+])OC1CCCC1C(C)C	O	203.3
CC(=O)[OH+]C1CCCC1C(C)C	O	187.4

O=C(c1cnccn1)n1cccc1CCCC1CCNCN1

ion formed	atom	proton affinity (kcal/mol)
O=C(c1cnccn1)n1cccc1CCCC1CCNC[NH2+]1	N	235.9
O=C(c1cnccn1)n1cccc1CCCC1CC[NH2+]CN1	N	233.8
O=C(c1c[nH+]ccn1)n1cccc1CCCC1CCNCN1	N	225.2
[OH+]=C(c1cnccn1)n1cccc1CCCC1CCNCN1	O	208.7